**Bond dissociation enthalpy by substituent (calculated, isolated molecules, 298.15 K, machine-learned potential, ±0.5 kcal/mol)**

{"substituent": "bromo", "molecule": "CCc1ccnc(Br)c1", "product": "CCc1c[c]nc(Br)c1 + [H]", "bond_dissociation_enthalpy_kcal_per_mol": 108.3}
{"substituent": "acetyl", "molecule": "CCc1ccnc(C(C)=O)c1", "product": "CCc1c[c]nc(C(C)=O)c1 + [H]", "bond_dissociation_enthalpy_kcal_per_mol": 107.6}
{"substituent": "formyl", "molecule": "CCc1ccnc(C=O)c1", "product": "CCc1c[c]nc(C=O)c1 + [H]", "bond_dissociation_enthalpy_kcal_per_mol": 107.9}
{"substituent": "ethynyl", "molecule": "C#Cc1cc(CC)ccn1", "product": "C#Cc1cc(CC)c[c]n1 + [H]", "bond_dissociation_enthalpy_kcal_per_mol": 107.3}
{"substituent": "phenyl", "molecule": "CCc1ccnc(-c2ccccc2)c1", "product": "CCc1c[c]nc(-c2ccccc2)c1 + [H]", "bond_dissociation_enthalpy_kcal_per_mol": 106.8}
{"substituent": "acetamido", "molecule": "CCc1ccnc(NC(C)=O)c1", "product": "CCc1c[c]nc(NC(C)=O)c1 + [H]", "bond_dissociation_enthalpy_kcal_per_mol": 107.9}
{"substituent": "cyano", "molecule": "CCc1ccnc(C#N)c1", "product": "CCc1c[c]nc(C#N)c1 + [H]", "bond_dissociation_enthalpy_kcal_per_mol": 108.2}
{"substituent": "ethyl", "molecule": "CCc1ccnc(CC)c1", "product": "CCc1c[c]nc(CC)c1 + [H]", "bond_dissociation_enthalpy_kcal_per_mol": 106.8}
{"substituent": "dimethylamino", "molecule": "CCc1ccnc(N(C)C)c1", "product": "CCc1c[c]nc(N(C)C)c1 + [H]", "bond_dissociation_enthalpy_kcal_per_mol": 106.6}
{"substituent": "hydroxymethyl", "molecule": "CCc1ccnc(CO)c1", "product": "CCc1c[c]nc(CO)c1 + [H]", "bond_dissociation_enthalpy_kcal_per_mol": 108.4}
{"substituent": "acetoxy", "molecule": "CCc1ccnc(OC(C)=O)c1", "product": "CCc1c[c]nc(OC(C)=O)c1 + [H]", "bond_dissociation_enthalpy_kcal_per_mol": 108.3}
{"substituent": "methylsulfonyl", "molecule": "CCc1ccnc(S(C)(=O)=O)c1", "product": "CCc1c[c]nc(S(C)(=O)=O)c1 + [H]", "bond_dissociation_enthalpy_kcal_per_mol": 108.5}
{"substituent": "carbamoyl", "molecule": "CCc1ccnc(C(N)=O)c1", "product": "CCc1c[c]nc(C(N)=O)c1 + [H]", "bond_dissociation_enthalpy_kcal_per_mol": 108.1}
{"substituent": "carboxy", "molecule": "CCc1ccnc(C(=O)O)c1", "product": "CCc1c[c]nc(C(=O)O)c1 + [H]", "bond_dissociation_enthalpy_kcal_per_mol": 109.1}
{"substituent": "benzyl", "molecule": "CCc1ccnc(Cc2ccccc2)c1", "product": "CCc1c[c]nc(Cc2ccccc2)c1 + [H]", "bond_dissociation_enthalpy_kcal_per_mol": 106.8}
{"substituent": "fluoro", "molecule": "CCc1ccnc(F)c1", "product": "CCc1c[c]nc(F)c1 + [H]", "bond_dissociation_enthalpy_kcal_per_mol": 108.7}
{"substituent": "chloro", "molecule": "CCc1ccnc(Cl)c1", "product": "CCc1c[c]nc(Cl)c1 + [H]", "bond_dissociation_enthalpy_kcal_per_mol": 108.3}
{"substituent": "methylthio", "molecule": "CCc1ccnc(SC)c1", "product": "CCc1c[c]nc(SC)c1 + [H]", "bond_dissociation_enthalpy_kcal_per_mol": 107.6}
{"substituent": "tert-butyl", "molecule": "CCc1ccnc(C(C)(C)C)c1", "product": "CCc1c[c]nc(C(C)(C)C)c1 + [H]", "bond_dissociation_enthalpy_kcal_per_mol": 106.4}
{"substituent": "nitro", "molecule": "CCc1ccnc([N+](=O)[O-])c1", "product": "CCc1c[c]nc([N+](=O)[O-])c1 + [H]", "bond_dissociation_enthalpy_kcal_per_mol": 108.8}
{"substituent": "H", "molecule": "CCc1ccncc1", "product": "CCc1c[c]ncc1 + [H]", "bond_dissociation_enthalpy_kcal_per_mol": 107.2}
{"substituent": "amino", "molecule": "CCc1ccnc(N)c1", "product": "CCc1c[c]nc(N)c1 + [H]", "bond_dissociation_enthalpy_kcal_per_mol": 107.5}
{"substituent": "trifluoromethyl", "molecule": "CCc1ccnc(C(F)(F)F)c1", "product": "CCc1c[c]nc(C(F)(F)F)c1 + [H]", "bond_dissociation_enthalpy_kcal_per_mol": 108.1}
{"substituent": "hydroxy", "molecule": "CCc1ccnc(O)c1", "product": "CCc1c[c]nc(O)c1 + [H]", "bond_dissociation_enthalpy_kcal_per_mol": 108.5}
{"substituent": "aminomethyl", "molecule": "CCc1ccnc(CN)c1", "product": "CCc1c[c]nc(CN)c1 + [H]", "bond_dissociation_enthalpy_kcal_per_mol": 107.0}
{"substituent": "methoxy", "molecule": "CCc1ccnc(OC)c1", "product": "CCc1c[c]nc(OC)c1 + [H]", "bond_dissociation_enthalpy_kcal_per_mol": 108.0}
{"substituent": "methoxycarbonyl", "molecule": "CCc1ccnc(C(=O)OC)c1", "product": "CCc1c[c]nc(C(=O)OC)c1 + [H]", "bond_dissociation_enthalpy_kcal_per_mol": 107.4}
{"substituent": "cyclopropyl", "molecule": "CCc1ccnc(C2CC2)c1", "product": "CCc1c[c]nc(C2CC2)c1 + [H]", "bond_dissociation_enthalpy_kcal_per_mol": 106.9}
{"substituent": "vinyl", "molecule": "C=Cc1cc(CC)ccn1", "product": "C=Cc1cc(CC)c[c]n1 + [H]", "bond_dissociation_enthalpy_kcal_per_mol": 106.7}
{"substituent": "isopropyl", "molecule": "CCc1ccnc(C(C)C)c1", "product": "CCc1c[c]nc(C(C)C)c1 + [H]", "bond_dissociation_enthalpy_kcal_per_mol": 106.7}
{"substituent": "mercapto", "molecule": "CCc1ccnc(S)c1", "product": "CCc1c[c]nc(S)c1 + [H]", "bond_dissociation_enthalpy_kcal_per_mol": 107.8}